**Calculated conformers of O=C[C@H]1C[C@@H](Br)O[C@@H]1C(=O)c1nc[nH]n1 (gas phase, atoms numbered as in the SMILES, hydrogens last, ±0.4 kJ/mol)**

conformer: shape | ΔE (kJ/mol)
1: O1-C2-C3-C4 -140°; O7-C8-C9-O10 -22°; C8-C9-C11-N12 177° | 0.0
2: O1-C2-C3-C4 -136°; O7-C8-C9-O10 -18°; C8-C9-C11-N12 3° | 0.3
3: O1-C2-C3-C4 44°; O7-C8-C9-O10 134°; C8-C9-C11-N12 -23° | 1.5
4: O1-C2-C3-C4 -140°; O7-C8-C9-O10 132°; C8-C9-C11-N12 161° | 5.7
5: O1-C2-C3-C4 107°; O7-C8-C9-O10 -16°; C8-C9-C11-N12 -5° | 10.1